Computed positions (Å), a relaxed molecule. Atoms in the order of the SMILES, hydrogens last

atom x y z
C1 -0.954 -2.318 -1.232
C2 -0.973 -1.396 -0.275
C3 0.252 -0.786 0.330
O4 1.411 -1.423 -0.231
C5 2.517 -1.124 0.368
N6 3.518 -0.899 0.909
C7 0.308 0.711 0.036
O8 1.095 1.235 -0.699
O9 -0.657 1.332 0.717
C10 -0.723 2.750 0.487
H11 -0.030 -2.703 -1.634
H12 -1.881 -2.708 -1.627
H13 -1.902 -1.011 0.121
H14 0.258 -0.927 1.413
H15 -0.933 2.947 -0.560
H16 0.221 3.214 0.760
H17 -1.527 3.107 1.118

Bonds of each atom but hydrogen, with their lengths:
C1: C2 1.329, H11 1.079, H12 1.080
C2: C1 1.329, C3 1.496, H13 1.081
C3: C2 1.496, O4 1.437, C7 1.527, H14 1.092
O4: C3 1.437, C5 1.293
C5: O4 1.293, N6 1.160
N6: C5 1.160
C7: C3 1.527, O8 1.198, O9 1.334
O8: C7 1.198
O9: C7 1.334, C10 1.438
C10: O9 1.438, H15 1.086, H16 1.087, H17 1.083

Double bonds: C1=C2, C7=O8
Triple bond: C5#N6

SMILES: C=C[C@@H](OC#N)C(=O)OC